Isomers, computed (gas phase, 298.15 K)

C10H17N3O2S (±1.1 kJ/mol):

| isomer | relative enthalpy (kJ/mol) |
| --- | --- |
| C=C[C@]1(/C=N\O)CC[C@](/C=N\O)(CN)CS1 | 18.9 |
| C=C[C@]1(/C=N/O)CC[C@](/C=N\O)(CN)CS1 | 16.0 |
| C=C[C@]1(/C=N/O)CC[C@@](/C=N\O)(CN)CS1 | 8.5 |
| C=C[C@]1(/C=N/O)CC[C@](/C=N/O)(CN)CS1 | 0.0 |

C5H7NO4 (±0.8 kJ/mol):

| isomer | relative enthalpy (kJ/mol) |
| --- | --- |
| CC(=O)O[C@H]1NC(=O)[C@H]1O | 5.7 |
| CC(=O)O[C@H]1NC(=O)[C@@H]1O | 0.0 |

C14H18O2 (±3 kJ/mol):

| isomer | relative enthalpy (kJ/mol) |
| --- | --- |
| CC(=O)Oc1ccc(C2CC2)cc1C(C)C | 96.0 |
| COC(=O)c1cccc2c1CCCCCC2 | 27.5 |
| C[C@H]1CC[C@H](C)C1OC(=O)c1ccccc1 | 0.0 |

C6H9NO2S2 (±0.9 kJ/mol):

| isomer | relative enthalpy (kJ/mol) |
| --- | --- |
| CS[C@H]1C(=O)NC(=O)[C@H]1SC | 12.0 |
| CS[C@H]1C(=O)NC(=O)[C@@H]1SC | 0.0 |